# Conformers of COC(=O)[C@H]1C(=O)N[C@H]1OC, computed (gas phase, atoms numbered as in the SMILES, hydrogens last, machine-learned potential, ±0.004 eV)

conformer	shape	ΔE (eV)
1	C1-O2-C3-O4 1°; O2-C3-C5-C6 -5°; N8-C9-O10-C11 -168°	0.000
2	C1-O2-C3-O4 2°; O2-C3-C5-C6 -18°; N8-C9-O10-C11 -73°	0.036
3	C1-O2-C3-O4 -2°; O2-C3-C5-C6 168°; N8-C9-O10-C11 -73°	0.054